Computed bonds broken and formed (isolated molecules, 298.15 K, bond dissociation enthalpies in kJ/mol, machine-learned potential, ±2 kJ/mol)

COC(C)(C)C[N+](=O)[O-] + Cl → COC(C)(C)CCl + O=[NH+][O-]; broken C-N in COC(C)(C)C[N+](=O)[O-] 256, Cl-H in Cl 431; formed C-Cl in COC(C)(C)CCl 355, N-H in O=[NH+][O-] 294; ΔH 687 - 649 = 38 kJ/mol